Computed bond lengths and angles (gas phase, atoms numbered as in the SMILES, hydrogens last):

CS[C@H]1CCC=C1Oc1ccccc1:

bond	length (Å)
C1-S2	1.800
S2-C3	1.821
C3-C4	1.540
C4-C5	1.544
C5-C6	1.504
C6=C7	1.337
C7-O8	1.359
O8-C9	1.384
C9:C10	1.386
C10:C11	1.392
C11:C12	1.390
C12:C13	1.392
C13:C14	1.389
C7-C3	1.496
C14:C9	1.388

angle	value (degrees)
C1-S2-C3	100.7
S2-C3-C4	115.5
S2-C3-C7	112.1
C4-C3-C7	102.3
C3-C4-C5	106.1
C4-C5-C6	103.6
C5-C6-C7	110.6
C6-C7-O8	129.8
C6-C7-C3	113.5
O8-C7-C3	116.7
C7-O8-C9	115.4
O8-C9-C10	119.2
O8-C9-C14	119.4
C10-C9-C14	121.4

CS[C@H]1CCC=C1[Si](C)(C)C:

bond	length (Å)
C1-S2	1.800
S2-C3	1.823
C3-C4	1.545
C4-C5	1.538
C5-C6	1.505
C6=C7	1.342
C7-Si8	1.869
Si8-C9	1.869
Si8-C10	1.867
Si8-C11	1.869
C7-C3	1.514

angle	value (degrees)
C1-S2-C3	100.7
S2-C3-C4	115.0
S2-C3-C7	112.0
C4-C3-C7	104.7
C3-C4-C5	105.8
C4-C5-C6	103.1
C5-C6-C7	113.8
C6-C7-Si8	126.0
C6-C7-C3	109.6
Si8-C7-C3	124.3
C7-Si8-C9	108.4
C7-Si8-C10	108.6
C7-Si8-C11	110.5
C9-Si8-C10	110.3

CS[C@H]1CCC=C1c1ccc(Cl)cc1:

bond	length (Å)
C1-S2	1.799
S2-C3	1.822
C3-C4	1.542
C4-C5	1.539
C5-C6	1.500
C6=C7	1.342
C7-C8	1.470
C8:C9	1.397
C9:C10	1.389
C10:C11	1.387
C11-Cl12	1.731
C11:C13	1.389
C13:C14	1.387
C7-C3	1.511
C14:C8	1.400

angle	value (degrees)
C1-S2-C3	100.7
S2-C3-C4	115.0
S2-C3-C7	112.3
C4-C3-C7	103.9
C3-C4-C5	106.0
C4-C5-C6	103.2
C5-C6-C7	113.1
C6-C7-C8	126.6
C6-C7-C3	110.6
C8-C7-C3	122.8
C7-C8-C9	121.0
C7-C8-C14	121.0
C9-C8-C14	118.0
C8-C9-C10	121.3

C[Si](C)(C)C1=CCC[C@H]1C1CC1:

bond	length (Å)
C1-Si2	1.870
Si2-C3	1.869
Si2-C4	1.871
Si2-C5	1.865
C5=C6	1.344
C6-C7	1.506
C7-C8	1.532
C8-C9	1.540
C9-C10	1.506
C10-C11	1.502
C11-C12	1.505
C9-C5	1.527
C12-C10	1.502

angle	value (degrees)
C1-Si2-C3	108.9
C1-Si2-C4	109.4
C1-Si2-C5	111.1
C3-Si2-C4	109.2
C3-Si2-C5	108.4
C4-Si2-C5	109.8
Si2-C5-C6	123.5
Si2-C5-C9	127.1
C6-C5-C9	109.2
C5-C6-C7	113.2
C6-C7-C8	102.1
C7-C8-C9	105.3
C8-C9-C10	112.6
C8-C9-C5	103.1

C[Si](C)(C)C1=CCC[C@H]1CCO:

bond	length (Å)
C1-Si2	1.870
Si2-C3	1.868
Si2-C4	1.867
Si2-C5	1.870
C5=C6	1.345
C6-C7	1.507
C7-C8	1.538
C8-C9	1.547
C9-C10	1.537
C10-C11	1.522
C11-O12	1.420
C9-C5	1.527

angle	value (degrees)
C1-Si2-C3	109.2
C1-Si2-C4	110.0
C1-Si2-C5	107.6
C3-Si2-C4	109.7
C3-Si2-C5	111.6
C4-Si2-C5	108.7
Si2-C5-C6	124.6
Si2-C5-C9	125.4
C6-C5-C9	109.9
C5-C6-C7	113.5
C6-C7-C8	102.5
C7-C8-C9	106.1
C8-C9-C10	113.3
C8-C9-C5	103.3

C[Si](C)(C)C1=CCC[C@H]1[SiH3]:

bond	length (Å)
C1-Si2	1.869
Si2-C3	1.868
Si2-C4	1.870
Si2-C5	1.868
C5=C6	1.344
C6-C7	1.506
C7-C8	1.536
C8-C9	1.550
C9-Si10	1.879
C9-C5	1.523

angle	value (degrees)
C1-Si2-C3	110.3
C1-Si2-C4	109.5
C1-Si2-C5	108.5
C3-Si2-C4	108.9
C3-Si2-C5	108.6
C4-Si2-C5	111.0
Si2-C5-C6	124.5
Si2-C5-C9	126.0
C6-C5-C9	109.5
C5-C6-C7	113.1
C6-C7-C8	102.4
C7-C8-C9	104.7
C8-C9-Si10	111.9
C8-C9-C5	103.3